Bond dissociation enthalpy by substituent (computed, gas phase, 298.15 K, machine-learned potential, ±0.6 kcal/mol)

| substituent | molecule | product | bond dissociation enthalpy (kcal/mol) |
| --- | --- | --- | --- |
| hydroxymethyl | C=CCCc1cccc(CO)c1 | C=CCCc1[c]ccc(CO)c1 + [H] | 112.7 |
| benzyl | C=CCCc1cccc(Cc2ccccc2)c1 | C=CCCc1[c]ccc(Cc2ccccc2)c1 + [H] | 112.7 |
| methylsulfonyl | C=CCCc1cccc(S(C)(=O)=O)c1 | C=CCCc1[c]ccc(S(C)(=O)=O)c1 + [H] | 112.8 |
| nitro | C=CCCc1cccc([N+](=O)[O-])c1 | C=CCCc1[c]ccc([N+](=O)[O-])c1 + [H] | 113.1 |
| hydroxy | C=CCCc1cccc(O)c1 | C=CCCc1[c]ccc(O)c1 + [H] | 113.6 |

| substituent | molecule | product | bond dissociation enthalpy (kcal/mol) |
| --- | --- | --- | --- |
| dihydroxyboryl | O=C(O)CCc1cccc(B(O)O)c1 | O=C(O)CCc1cc[c]c(B(O)O)c1 + [H] | 110.5 |
| 2-hydroxyethyl | O=C(O)CCc1cccc(CCO)c1 | O=C(O)CCc1cc[c]c(CCO)c1 + [H] | 111.7 |
| phenyl | O=C(O)CCc1cccc(-c2ccccc2)c1 | O=C(O)CCc1cc[c]c(-c2ccccc2)c1 + [H] | 112.7 |
| methylthio | CSc1cccc(CCC(=O)O)c1 | CSc1[c]ccc(CCC(=O)O)c1 + [H] | 113.0 |
| cyanomethyl | N#CCc1cccc(CCC(=O)O)c1 | N#CCc1[c]ccc(CCC(=O)O)c1 + [H] | 113.3 |

| substituent | molecule | product | bond dissociation enthalpy (kcal/mol) |
| --- | --- | --- | --- |
| methoxy | COc1ccc2ccc(C(C)(C)C)nc2c1 | COc1[c]c2nc(C(C)(C)C)ccc2cc1 + [H] | 115.1 |
| carboxy | CC(C)(C)c1ccc2ccc(C(=O)O)cc2n1 | CC(C)(C)c1ccc2ccc(C(=O)O)[c]c2n1 + [H] | 115.9 |
| bromo | CC(C)(C)c1ccc2ccc(Br)cc2n1 | CC(C)(C)c1ccc2ccc(Br)[c]c2n1 + [H] | 116.0 |
| chloro | CC(C)(C)c1ccc2ccc(Cl)cc2n1 | CC(C)(C)c1ccc2ccc(Cl)[c]c2n1 + [H] | 116.6 |
| cyano | CC(C)(C)c1ccc2ccc(C#N)cc2n1 | CC(C)(C)c1ccc2ccc(C#N)[c]c2n1 + [H] | 116.6 |